# Bonds broken and formed (calculated, isolated molecules, 298.15 K, bond dissociation enthalpies in kJ/mol, machine-learned potential, ±2 kJ/mol)

CC(=O)NC1(C)CCC1 + N -> CC1(N)CCC1 + CC(N)=O; broken C-N in CC(=O)NC1(C)CCC1 405.7, N-H in N 448.6; formed C-N in CC1(N)CCC1 369.4, N-H in CC(N)=O 466.9; ΔH 854.3 - 836.3 = 18.0 kJ/mol

CC(=O)NC1CCCS1 + CCl -> CNC(C)=O + ClC1CCCS1; broken N-C in CC(=O)NC1CCCS1 372.6, C-Cl in CCl 349.7; formed N-C in CNC(C)=O 394.4, C-Cl in ClC1CCCS1 319.3; ΔH 722.3 - 713.7 = 8.6 kJ/mol

CC(=O)NC1CNCS1 + [H][H] -> O=CNC1CNCS1 + C; broken C-C in CC(=O)NC1CNCS1 370.2, H-H in [H][H] 435.4; formed C-H in O=CNC1CNCS1 393.5, C-H in C 438.0; ΔH 805.6 - 831.5 = -25.9 kJ/mol